Bond strengths (computed, gas phase, 298.15 K, some bonds left out, machine-learned potential, ±0.02 eV)

**COc1cc(SC)oc1Br**

bond	radicals formed	bond dissociation enthalpy (eV)
C-O	methyl radical ([CH3]) + CSc1cc([O])c(Br)o1	2.398
C-S	COc1cc([S])oc1Br + methyl radical ([CH3])	2.480
C-Br	COc1[c]oc(SC)c1 + bromine atom ([Br])	3.612
C-S	COc1c[c]oc1Br + C[S]	4.085
C-H	[CH2]Sc1cc(OC)c(Br)o1 + hydrogen atom ([H])	4.162
C-H	[CH2]Oc1cc(SC)oc1Br + hydrogen atom ([H])	4.237
C-O	methoxy radical (C[O]) + CSc1c[c]c(Br)o1	4.521
C-H	COc1[c]c(SC)oc1Br + hydrogen atom ([H])	5.202

**CC(=O)C(=O)CS**

bond	radicals formed	bond dissociation enthalpy (eV)
C-S	[CH2]C(=O)C(C)=O + sulfanyl radical ([SH])	2.896
C-C	acetyl radical (C[C]=O) + O=[C]CS	3.201
C-C	CC(=O)[C]=O + [CH2]S	3.339
C-H	CC(=O)C(=O)[CH]S + hydrogen atom ([H])	3.440
C-C	methyl radical ([CH3]) + O=[C]C(=O)CS	3.739
S-H	CC(=O)C(=O)C[S] + hydrogen atom ([H])	3.801
C-H	[CH2]C(=O)C(=O)CS + hydrogen atom ([H])	4.127

**CS(=O)(=O)C1CCNC1**

bond	radicals formed	bond dissociation enthalpy (eV)
C-S	C[S](=O)=O + [CH]1CCNC1	3.086
C-S	methyl radical ([CH3]) + O=[S](=O)C1CCNC1	3.107
C-H	CS(=O)(=O)C1[CH]NCC1 + hydrogen atom ([H])	3.836
C-H	CS(=O)(=O)C1C[CH]NC1 + hydrogen atom ([H])	3.957
N-H	CS(=O)(=O)C1CC[N]C1 + hydrogen atom ([H])	4.050
C-H	CS(=O)(=O)C1[CH]CNC1 + hydrogen atom ([H])	4.193
C-H	CS(=O)(=O)[C]1CCNC1 + hydrogen atom ([H])	4.257